Enthalpies of homolysis (calculated, isolated molecules, 298.15 K, ±1.8 kJ/mol):

**N#CCOCC#N**

bond: radicals formed | enthalpy of homolysis (kJ/mol)
C-O: [CH2]C#N + N#CC[O] | 320
C-H: N#C[CH]OCC#N + hydrogen atom, [H] | 376
C-C: [C]#N + [CH2]OCC#N | 477

**N#CCOCC(F)(F)F**

C-O: [CH2]C#N + [O]CC(F)(F)F | 313
C-O: N#CC[O] + [CH2]C(F)(F)F | 362
C-H: N#C[CH]OCC(F)(F)F + hydrogen atom, [H] | 371
C-C: [CH2]OCC#N + F[C](F)F | 397
C-H: N#CCO[CH]C(F)(F)F + hydrogen atom, [H] | 412
C-C: [C]#N + [CH2]OCC(F)(F)F | 476
C-F: N#CCOC[C](F)F + fluorine atom, [F] | 530

**N#CCOCCO**

C-O: [CH2]C#N + [O]CCO | 316
C-C: [CH2]OCC#N + [CH2]O | 362
C-H: N#C[CH]OCCO + hydrogen atom, [H] | 370
C-O: N#CC[O] + [CH2]CO | 375
C-H: N#CCOC[CH]O + hydrogen atom, [H] | 397
C-O: [CH2]COCC#N + hydroxyl radical, [OH] | 401
C-H: N#CCO[CH]CO + hydrogen atom, [H] | 409
O-H: N#CCOCC[O] + hydrogen atom, [H] | 448
C-C: [C]#N + [CH2]OCCO | 476

**N#CCOCCc1ccccc1**

C-O: [CH2]C#N + [O]CCc1ccccc1 | 316
C-C: [CH2]OCC#N + benzyl radical, [CH2]c1ccccc1 | 321
C-H: N#C[CH]OCCc1ccccc1 + hydrogen atom, [H] | 368
C-O: N#CC[O] + [CH2]Cc1ccccc1 | 374
C-H: N#CCOC[CH]c1ccccc1 + hydrogen atom, [H] | 378
C-H: N#CCO[CH]Cc1ccccc1 + hydrogen atom, [H] | 406
C-C: [CH2]COCC#N + phenyl radical, [c]1ccccc1 | 434
C-H: N#CCOCCc1c[c]ccc1 + hydrogen atom, [H] | 472
C-H: N#CCOCCc1[c]cccc1 + hydrogen atom, [H] | 472
C-H: N#CCOCCc1cc[c]cc1 + hydrogen atom, [H] | 473
C-C: [C]#N + [CH2]OCCc1ccccc1 | 477

**N#CCOCF**

C-O: [CH2]C#N + [O]CF | 303
C-H: N#C[CH]OCF + hydrogen atom, [H] | 377
C-O: N#CC[O] + [CH2]F | 400
C-H: N#CCO[CH]F + hydrogen atom, [H] | 421
C-C: [C]#N + [CH2]OCF | 479
C-F: [CH2]OCC#N + fluorine atom, [F] | 487

**N#CCOCN**

C-O: [CH2]C#N + NC[O] | 313
C-O: N#CC[O] + [CH2]N | 362
C-H: N#C[CH]OCN + hydrogen atom, [H] | 366
C-N: [CH2]OCC#N + amino radical, [NH2] | 376
C-H: N#CCO[CH]N + hydrogen atom, [H] | 400
N-H: N#CCOC[NH] + hydrogen atom, [H] | 426
C-C: [C]#N + [CH2]OCN | 475